Computed geometry (gas phase, Å, at the energy minimum):

19
C6H10N2O
C -1.38 1.44 0.63
C 0.41 -0.28 -0.14
H -0.90 0.06 2.29
O 0.63 -1.42 -2.22
H 0.77 1.82 0.38
H -0.35 1.77 2.57
C 0.86 -1.34 0.59
C 0.07 1.01 0.53
H -2.12 0.76 0.24
C 0.33 -0.40 -1.59
H -0.56 1.45 -1.76
N -0.09 0.72 -2.26
H 1.55 -3.26 0.73
C -0.63 1.01 1.86
H -0.29 0.60 -3.24
N 1.22 -2.54 0.11
H -1.61 2.49 0.51
H 0.93 -1.23 1.67
H 1.19 -2.67 -0.89
SMILES: N/C=C(\C(N)=O)C1CC1